Calculated positions (Å), relaxed molecules. Atoms in the order of the SMILES, hydrogens last

C[S@@](=O)[C@@H](O)S

| atom | x (Å) | y (Å) | z (Å) |
| --- | --- | --- | --- |
| C1 | 0.97 | -0.15 | -1.46 |
| S2 | 0.71 | -0.81 | 0.18 |
| O3 | 1.54 | -0.01 | 1.12 |
| C4 | -1.03 | -0.21 | 0.41 |
| O5 | -1.59 | -0.91 | 1.47 |
| S6 | -1.03 | 1.58 | 0.61 |
| H7 | 0.82 | 0.93 | -1.44 |
| H8 | 0.30 | -0.64 | -2.16 |
| H9 | 2.00 | -0.38 | -1.72 |
| H10 | -1.59 | -0.47 | -0.49 |
| H11 | -1.30 | -0.50 | 2.29 |
| H12 | 0.19 | 1.57 | 1.20 |

CN(C)[C@@H]1N[C@H]1C(F)(F)F

| atom | x (Å) | y (Å) | z (Å) |
| --- | --- | --- | --- |
| C1 | 0.91 | -1.16 | -1.30 |
| N2 | 1.07 | -0.35 | -0.09 |
| C3 | 2.27 | 0.46 | -0.18 |
| C4 | -0.07 | 0.47 | 0.12 |
| N5 | -0.38 | 0.89 | 1.48 |
| C6 | -1.21 | -0.13 | 0.84 |
| C7 | -2.62 | 0.27 | 0.55 |
| F8 | -3.39 | 0.18 | 1.64 |
| F9 | -3.15 | -0.56 | -0.37 |
| F10 | -2.72 | 1.51 | 0.08 |
| H11 | 0.01 | -1.76 | -1.21 |
| H12 | 1.77 | -1.81 | -1.40 |
| H13 | 0.83 | -0.54 | -2.20 |
| H14 | 3.14 | -0.19 | -0.25 |
| H15 | 2.37 | 1.07 | 0.72 |
| H16 | 2.27 | 1.13 | -1.05 |
| H17 | -0.28 | 1.24 | -0.63 |
| H18 | 0.27 | 0.42 | 2.11 |
| H19 | -1.10 | -1.16 | 1.15 |

CC(C)CC(=S)OCB(O)O

| atom | x (Å) | y (Å) | z (Å) |
| --- | --- | --- | --- |
| C1 | -1.05 | -1.33 | -1.17 |
| C2 | -1.71 | -0.47 | -0.09 |
| C3 | -3.14 | -0.93 | 0.16 |
| C4 | -0.92 | -0.53 | 1.23 |
| C5 | 0.49 | -0.03 | 1.08 |
| S6 | 1.83 | -0.93 | 1.30 |
| O7 | 0.49 | 1.25 | 0.73 |
| C8 | 1.77 | 1.88 | 0.54 |
| B9 | 2.64 | 1.20 | -0.61 |
| O10 | 1.98 | 0.74 | -1.71 |
| O11 | 4.00 | 1.22 | -0.61 |
| H12 | -1.63 | -1.29 | -2.09 |
| H13 | -0.04 | -0.98 | -1.39 |
| H14 | -0.99 | -2.37 | -0.85 |
| H15 | -1.72 | 0.56 | -0.43 |
| H16 | -3.63 | -0.31 | 0.91 |
| H17 | -3.73 | -0.88 | -0.75 |
| H18 | -3.15 | -1.96 | 0.51 |
| H19 | -0.89 | -1.55 | 1.60 |
| H20 | -1.42 | 0.10 | 1.97 |
| H21 | 1.52 | 2.91 | 0.28 |
| H22 | 2.30 | 1.88 | 1.50 |
| H23 | 2.59 | 0.38 | -2.35 |
| H24 | 4.39 | 1.46 | 0.23 |

C=CCOC(=O)CC(F)F

| atom | x (Å) | y (Å) | z (Å) |
| --- | --- | --- | --- |
| C1 | 3.11 | -2.09 | 0.23 |
| C2 | 1.93 | -1.75 | 0.73 |
| C3 | 0.77 | -1.38 | -0.13 |
| O4 | 0.32 | -0.07 | 0.27 |
| C5 | -0.73 | 0.39 | -0.41 |
| O6 | -1.30 | -0.22 | -1.28 |
| C7 | -1.10 | 1.79 | 0.03 |
| C8 | -2.56 | 2.05 | -0.18 |
| F9 | -3.29 | 1.34 | 0.72 |
| F10 | -2.82 | 3.37 | 0.06 |
| H11 | 3.29 | -2.10 | -0.83 |
| H12 | 3.93 | -2.38 | 0.88 |
| H13 | 1.76 | -1.74 | 1.80 |
| H14 | -0.07 | -2.07 | -0.01 |
| H15 | 1.04 | -1.36 | -1.19 |
| H16 | -0.52 | 2.49 | -0.58 |
| H17 | -0.84 | 1.95 | 1.07 |
| H18 | -2.92 | 1.80 | -1.18 |

C[S@@](=O)CC(C=O)C=O

| atom | x (Å) | y (Å) | z (Å) |
| --- | --- | --- | --- |
| C1 | 1.58 | -1.72 | -0.22 |
| S2 | 0.63 | -1.05 | -1.58 |
| O3 | -0.67 | -1.77 | -1.58 |
| C4 | 0.28 | 0.59 | -0.88 |
| C5 | -0.73 | 0.51 | 0.26 |
| C6 | -0.12 | 0.63 | 1.63 |
| O7 | 1.07 | 0.71 | 1.82 |
| C8 | -1.84 | 1.53 | 0.07 |
| O9 | -2.20 | 2.30 | 0.92 |
| H10 | 0.96 | -1.76 | 0.67 |
| H11 | 2.47 | -1.11 | -0.05 |
| H12 | 1.86 | -2.73 | -0.52 |
| H13 | 1.21 | 1.04 | -0.55 |
| H14 | -0.12 | 1.15 | -1.72 |
| H15 | -1.24 | -0.47 | 0.18 |
| H16 | -0.83 | 0.63 | 2.47 |
| H17 | -2.31 | 1.51 | -0.93 |

C=C(C)/C=C/[C@@H]1C[C@H]1c1ccc(N)cc1

| atom | x (Å) | y (Å) | z (Å) |
| --- | --- | --- | --- |
| C1 | 3.39 | 1.64 | 3.88 |
| C2 | 2.47 | 0.76 | 3.47 |
| C3 | 1.70 | -0.08 | 4.44 |
| C4 | 2.20 | 0.60 | 2.04 |
| C5 | 1.30 | -0.24 | 1.51 |
| C6 | 0.99 | -0.37 | 0.07 |
| C7 | 1.43 | 0.64 | -0.94 |
| C8 | -0.03 | 0.56 | -0.56 |
| C9 | -1.05 | 0.04 | -1.50 |
| C10 | -0.76 | -0.91 | -2.48 |
| C11 | -1.74 | -1.40 | -3.33 |
| C12 | -3.06 | -0.94 | -3.24 |
| N13 | -4.06 | -1.47 | -4.06 |
| C14 | -3.36 | 0.01 | -2.26 |
| C15 | -2.37 | 0.49 | -1.41 |
| H16 | 3.61 | 1.77 | 4.93 |
| H17 | 3.94 | 2.24 | 3.17 |
| H18 | 0.62 | 0.10 | 4.35 |
| H19 | 1.86 | -1.15 | 4.25 |
| H20 | 2.00 | 0.13 | 5.46 |
| H21 | 2.78 | 1.24 | 1.38 |
| H22 | 0.73 | -0.89 | 2.17 |
| H23 | 0.92 | -1.39 | -0.29 |
| H24 | 1.71 | 0.29 | -1.92 |
| H25 | 1.97 | 1.51 | -0.59 |
| H26 | -0.38 | 1.34 | 0.09 |
| H27 | 0.25 | -1.29 | -2.59 |
| H28 | -1.49 | -2.14 | -4.08 |
| H29 | -4.85 | -0.85 | -4.19 |
| H30 | -3.73 | -1.81 | -4.94 |
| H31 | -4.37 | 0.38 | -2.17 |
| H32 | -2.63 | 1.23 | -0.66 |